Computed electron affinities of radicals (gas phase, 298.15 K, from a machine-learned potential, ±0.5 kcal/mol)

radical: anion | electron affinity (kcal/mol)
[CH2]C(=O)OCC(=O)C=CCC=O: [CH2-]C(=O)OCC(=O)C=CCC=O | 51.7
C=NC(=O)C[CH]C(=O)O: C=NC(=O)C[CH-]C(=O)O | 52.3
CC(=O)O[CH]C(=O)C=CCC=O: CC(=O)O[CH-]C(=O)C=CCC=O | 55.7
CC(=O)OCC(=O)C=C[CH]C=O: CC(=O)OCC(=O)C=C[CH-]C=O | 65.1
C=NC(=O)[CH]CC(=O)O: C=NC(=O)[CH-]CC(=O)O | 70.6
C=NC(=O)CCC([O])=O: C=NC(=O)CCC(=O)[O-] | 87.8